Computed bonds broken and formed (gas phase, 298.15 K, bond dissociation enthalpies in kJ/mol, from a machine-learned potential, ±1.9 kJ/mol)

COC1(C)CCCC1 + hydrogen fluoride (F) -> CC1(F)CCCC1 + methanol (CO)
Broken: C-O in COC1(C)CCCC1 349.3, F-H in hydrogen fluoride (F) 570.3
Formed: C-F in CC1(F)CCCC1 479.6, O-H in methanol (CO) 438.1
ΔH = 919.6 - 917.7 = 1.9 kJ/mol

COC1(C=O)CC1 + hydrogen ([H][H]) -> formylcyclopropane (O=CC1CC1) + methanol (CO)
Broken: C-O in COC1(C=O)CC1 378.1, H-H in hydrogen ([H][H]) 435.4
Formed: C-H in formylcyclopropane (O=CC1CC1) 437.5, O-H in methanol (CO) 438.1
ΔH = 813.5 - 875.6 = -62.1 kJ/mol